# Reaction energies (computed, gas phase, 298.15 K, ±3 kJ/mol)

{"reaction": "CC(=O)C1CC(C(N)=O)C(=O)O1 + ClCl → CC(=O)C1(Cl)CC(C(N)=O)C(=O)O1 + Cl", "delta_h_kj_per_mol": -126.2}
{"reaction": "CC(=O)C1CC(C(N)=O)C(=O)O1 + CO → COC(C)(O)C1CC(C(N)=O)C(=O)O1", "delta_h_kj_per_mol": -49.3}
{"reaction": "CC(=O)C1CC(C(N)=O)C(=O)O1 + C#N → CC(O)(C#N)C1CC(C(N)=O)C(=O)O1", "delta_h_kj_per_mol": -56.6}
{"reaction": "CC(=O)C1CC(C(N)=O)C(=O)O1 + O → CC(O)(O)C1CC(C(N)=O)C(=O)O1", "delta_h_kj_per_mol": -42.0}
{"reaction": "Nc1cccc(C(=O)NCBr)c1 + Cl → Nc1cccc(C(=O)NCCl)c1 + Br", "delta_h_kj_per_mol": 9.2}
{"reaction": "Nc1cccc(C(=O)NCBr)c1 + ClCl → Nc1ccc(Cl)c(C(=O)NCBr)c1 + Cl", "delta_h_kj_per_mol": -110.9}
{"reaction": "Nc1cccc(C(=O)NCBr)c1 + O → NCBr + Nc1cccc(C(=O)O)c1", "delta_h_kj_per_mol": 4.9}
{"reaction": "Nc1cccc(C(=O)NCBr)c1 + N → NCNC(=O)c1cccc(N)c1 + Br", "delta_h_kj_per_mol": 6.1}
{"reaction": "C=CCC1CC1OC(F)(F)F + O → OCCCC1CC1OC(F)(F)F", "delta_h_kj_per_mol": -36.8}
{"reaction": "C=CCC1CC1OC(F)(F)F + ClCl → C=CCC1C(Cl)C1OC(F)(F)F + Cl", "delta_h_kj_per_mol": -111.3}
{"reaction": "C=CCC1CC1OC(F)(F)F + C=CC=C → FC(F)(F)OC1CC1CC1CC=CCC1", "delta_h_kj_per_mol": -168.2}
{"reaction": "C=CCC1CC1OC(F)(F)F + Cl → CC(Cl)CC1CC1OC(F)(F)F", "delta_h_kj_per_mol": -75.2}
{"reaction": "COCNCC(F)(F)F + ClCl → COC(Cl)NCC(F)(F)F + Cl", "delta_h_kj_per_mol": -145.0}
{"reaction": "COCNCC(F)(F)F + C → CC(F)(F)F + CNCOC", "delta_h_kj_per_mol": 7.7}
{"reaction": "COCNCC(F)(F)F + ClCl → FC(F)(F)CNCOCCl + Cl", "delta_h_kj_per_mol": -127.7}
{"reaction": "COCNCC(F)(F)F + C → CCNCOC + FC(F)F", "delta_h_kj_per_mol": 34.7}
{"reaction": "Oc1ccc2nc(-c3ccccc3)[nH]c2c1 + O[N+](=O)[O-] → O=[N+]([O-])c1c(O)ccc2nc(-c3ccccc3)[nH]c12 + O", "delta_h_kj_per_mol": -155.4}
{"reaction": "Oc1ccc2nc(-c3ccccc3)[nH]c2c1 + O[N+](=O)[O-] → O=[N+]([O-])c1cc2nc(-c3ccccc3)[nH]c2cc1O + O", "delta_h_kj_per_mol": -143.3}
{"reaction": "Oc1ccc2nc(-c3ccccc3)[nH]c2c1 + ClCl → Oc1ccc2nc(-c3ccccc3Cl)[nH]c2c1 + Cl", "delta_h_kj_per_mol": -119.1}
{"reaction": "Oc1ccc2nc(-c3ccccc3)[nH]c2c1 + ClCl → Oc1ccc2nc(-c3cccc(Cl)c3)[nH]c2c1 + Cl", "delta_h_kj_per_mol": -122.1}
{"reaction": "C#CCNC(=O)NCCl + ClCl → C#CCNC(=O)NC(Cl)Cl + Cl", "delta_h_kj_per_mol": -106.8}
{"reaction": "C#CCNC(=O)NCCl + O → C#CCNC(=O)NCO + Cl", "delta_h_kj_per_mol": 2.5}
{"reaction": "C#CCNC(=O)NCCl + [H][H] → C=CCNC(=O)NCCl", "delta_h_kj_per_mol": -177.7}
{"reaction": "C#CCNC(=O)NCCl + O → C#CCNC(=O)O + NCCl", "delta_h_kj_per_mol": 1.0}
{"reaction": "CC(=O)CC(C)CN(C)C + NO → CC(CC(C)CN(C)C)=NO + O", "delta_h_kj_per_mol": -38.4}
{"reaction": "CC(=O)CC(C)CN(C)C + [H][H] → CC(O)CC(C)CN(C)C", "delta_h_kj_per_mol": -58.3}
{"reaction": "CC(=O)CC(C)CN(C)C + CN → CN=C(C)CC(C)CN(C)C + O", "delta_h_kj_per_mol": 8.2}
{"reaction": "CC(=O)CC(C)CN(C)C + CO → COC(C)(O)CC(C)CN(C)C", "delta_h_kj_per_mol": -48.0}
{"reaction": "N#CCC=CCS + Cl → N#CCC(Cl)CCS", "delta_h_kj_per_mol": -64.6}
{"reaction": "N#CCC=CCS + C → C#N + CCC=CCS", "delta_h_kj_per_mol": 36.5}
{"reaction": "N#CCC=CCS + ClCl → N#CCC=CC(S)Cl + Cl", "delta_h_kj_per_mol": -111.8}
{"reaction": "N#CCC=CCS + ClCl → N#CC(Cl)C=CCS + Cl", "delta_h_kj_per_mol": -97.2}